## Conformers, calculated (isolated molecules, atoms numbered as in the SMILES, hydrogens last, ±0.4 kJ/mol)

### C[C@@H]1CCS[C@@H]1[C@@H](C)c1ccnnc1P(C)C

| conformer | shape | relative energy (kJ/mol) |
| --- | --- | --- |
| 1 | S5-C6-C7-C8 -59°; C6-C7-C9-C10 -96°; N13-C14-P15-C16 49° | 0.0 |
| 2 | S5-C6-C7-C8 -59°; C6-C7-C9-C10 -96°; N13-C14-P15-C16 34° | 0.9 |
| 3 | S5-C6-C7-C8 60°; C6-C7-C9-C10 123°; N13-C14-P15-C16 -59° | 1.9 |
| 4 | S5-C6-C7-C8 48°; C6-C7-C9-C10 -53°; N13-C14-P15-C16 41° | 5.1 |
| 5 | S5-C6-C7-C8 -34°; C6-C7-C9-C10 -35°; N13-C14-P15-C16 -57° | 8.4 |

### C[C@@H]1CCS[C@@H]1[C@H](C)c1ccnnc1P(C)C

| conformer | shape | relative energy (kJ/mol) |
| --- | --- | --- |
| 1 | S5-C6-C7-C8 176°; C6-C7-C9-C10 40°; N13-C14-P15-C16 -97° | 0.0 |
| 2 | S5-C6-C7-C8 177°; C6-C7-C9-C10 -119°; N13-C14-P15-C16 -37° | 5.2 |
| 3 | S5-C6-C7-C8 60°; C6-C7-C9-C10 63°; N13-C14-P15-C16 -44° | 9.1 |
| 4 | S5-C6-C7-C8 156°; C6-C7-C9-C10 74°; N13-C14-P15-C16 -54° | 12.0 |
| 5 | S5-C6-C7-C8 61°; C6-C7-C9-C10 69°; N13-C14-P15-C16 0° | 13.2 |

### C[C@@H]1CCS[C@H]1Cl

| conformer | shape | relative energy (kJ/mol) |
| --- | --- | --- |
| 1 | differs in other angles | 0.0 |
| 2 | differs in other angles | 3.7 |